## Conformers of CC(C)C[P@](CF)[C@H]1NCO[C@@H]1OC(F)(F)F (calculated, isolated molecules, atoms numbered as in the SMILES, hydrogens last, machine-learned potential, ±0.4 kJ/mol)

| conformer | shape | ΔE (kJ/mol) |
| --- | --- | --- |
| 1 | C1-C2-C4-P5 -60°; C2-C4-P5-C6 -65°; C4-P5-C6-F7 -40°; C4-P5-C8-N9 50°; O11-C12-O13-C14 84° | 0.0 |
| 2 | C1-C2-C4-P5 61°; C2-C4-P5-C6 -104°; C4-P5-C6-F7 -47°; C4-P5-C8-N9 -84°; O11-C12-O13-C14 76° | 5.8 |
| 3 | C1-C2-C4-P5 -66°; C2-C4-P5-C6 -104°; C4-P5-C6-F7 -46°; C4-P5-C8-N9 -84°; O11-C12-O13-C14 81° | 7.3 |
| 4 | C1-C2-C4-P5 -172°; C2-C4-P5-C6 -116°; C4-P5-C6-F7 77°; C4-P5-C8-N9 174°; O11-C12-O13-C14 87° | 8.4 |
| 5 | C1-C2-C4-P5 -58°; C2-C4-P5-C6 -161°; C4-P5-C6-F7 -43°; C4-P5-C8-N9 48°; O11-C12-O13-C14 152° | 9.4 |